Cube of single atoms of Br and K, K11Br7, computed

Start (Å):
K 3.36 0.02 0.04
Br 6.70 0.05 0.00
Br 7.07 3.01 0.05
K 7.10 6.28 0.06
Br 4.51 7.06 0.01
K 1.11 7.06 0.00
Br 0.06 4.82 0.07
K 0.04 0.04 5.26
K 4.85 -0.08 6.97
Br 7.07 1.07 7.01
Br 7.03 4.46 7.08
Br 6.33 6.99 7.03
K 2.94 7.06 7.01
K -0.00 6.68 7.02
K 0.05 3.32 6.90
K 7.09 -0.03 3.45
K 7.02 7.13 3.49
K -0.13 7.06 3.69

Relaxed: K11Br7
Energy released: 15.0 eV, ±2%

Relaxed positions (Å):
K 4.30 1.08 1.89
Br 5.82 -0.59 4.11
Br 6.88 3.01 1.77
K 6.97 5.79 0.35
Br 7.20 7.53 2.89
K 4.35 8.66 2.66
Br 3.92 6.22 0.76
K -0.34 1.08 0.44
K 4.21 0.82 6.28
Br 6.09 3.36 6.54
Br 2.94 2.83 4.22
Br 2.67 6.96 4.71
K 3.18 4.75 6.93
K -0.40 6.40 6.27
K -0.30 2.30 4.79
K 7.84 1.73 4.45
K 5.36 5.06 3.78
K 1.48 5.01 2.29

Heated to 2200 K, 1.5 ps at each temperature: K10Br7 and K

---

Spider of single atoms of C and O, C19O20

Start (Å):
O (1.60, 0.03, -0.08); C (0.90, 1.26, -0.05); O (-0.37, 1.40, 0.05); C (-1.38, 0.58, 0.02); O (-1.21, -0.54, 0.02); C (-0.36, -1.53, -0.03); O (1.01, -1.26, 0.03); C (2.75, 1.10, 0.71); O (3.95, 1.55, 1.23); C (4.73, 1.98, 0.02); O (5.88, 2.41, -1.13); C (1.04, 2.73, 0.79); O (1.54, 4.07, 1.21); C (1.95, 4.85, 0.15); O (2.32, 5.73, -1.08); C (-1.33, 2.67, 0.73); O (-1.75, 3.87, 1.25); C (-2.10, 4.89, 0.11); O (-2.51, 5.87, -1.14); C (-2.90, 1.11, 0.75); O (-3.93, 1.71, 1.23); C (-4.94, 2.03, 0.14); O (-5.88, 2.34, -1.17); C (-2.84, -1.25, 0.67); O (-4.01, -1.62, 1.21); C (-4.93, -2.03, 0.12); O (-5.82, -2.36, -1.09); C (-1.18, -2.71, 0.80); O (-1.58, -3.98, 1.33); C (-1.93, -4.88, 0.16); O (-2.30, -5.81, -1.07); C (1.20, -2.82, 0.77); O (1.56, -4.01, 1.25); C (2.12, -4.92, 0.17); O (2.45, -5.71, -1.08); C (2.86, -1.14, 0.64); O (4.00, -1.60, 1.20); C (4.97, -1.92, -0.01); O (5.81, -2.36, -0.99)

Relaxed: C8O8, CO2 (carbon dioxide) and 10 CO
Energy released: 99.7 eV, ±2%

Heated to 2200 K, 1.5 ps at each temperature: C5O5, CO2 (carbon dioxide) and 13 CO

---

Tree of single atoms of C, Cl and Mg, C5Cl4Mg2

Start (Å):
C 0.15 0.01 0.14
C -0.15 4.38 0.04
Mg 0.03 6.37 0.05
Cl -0.04 8.67 -0.01
Mg -0.04 10.82 -0.04
C -4.51 4.60 0.05
C -2.28 3.98 0.03
C 2.34 3.92 0.00
Cl 4.70 4.63 0.06
Cl -3.05 8.48 -0.04
Cl 3.10 8.48 0.04

Relaxed: C5Cl4Mg2
Energy released: 28.4 eV, ±2%

Relaxed positions (Å):
C -0.45 4.01 0.06
C -1.40 3.21 0.04
Mg 0.98 5.46 0.07
Cl -0.45 7.47 0.46
Mg -1.11 9.55 0.07
C -3.53 1.72 0.05
C -2.42 2.35 0.00
C 2.93 6.10 -0.00
Cl 4.37 5.15 -0.13
Cl -1.95 11.51 -0.19
Cl 3.27 7.82 -0.12

Heated to 2200 K, 1.5 ps at each temperature: Mg2Cl4 and C5

---

Wheel of single atoms of O and P, P12O14

Start (Å):
O (4.96, 0.06, -0.01); O (3.71, 3.13, -0.08); P (2.51, 4.40, 0.03); O (0.82, 4.73, -0.00); P (-0.77, 4.75, 0.12); O (-2.47, 4.24, -0.09); P (-3.72, 3.07, -0.04); O (-4.58, 1.64, -0.02); P (-5.01, 0.11, -0.06); O (-4.44, -1.66, 0.01); P (-3.62, -3.17, -0.01); O (-2.56, -4.34, -0.04); P (-0.75, -4.73, -0.08); O (0.87, -4.64, 0.01); P (2.48, -4.33, -0.01); O (3.65, -3.16, -0.04); P (4.61, -1.69, 0.02); O (-3.26, -0.01, 0.01); P (-1.66, -0.10, -0.03); O (-0.02, 0.02, 0.02); P (1.62, -0.01, 0.02); O (3.27, 0.07, 0.10); P (-0.08, -3.29, 0.01); O (0.02, -1.62, 0.02); P (-0.05, 1.72, -0.05); O (0.08, 3.42, -0.00)

Relaxed: P12O14
Energy released: 4542 kJ/mol, ±2%

Relaxed positions (Å):
O (3.20, 1.49, 0.01); O (1.45, 1.23, -1.75); P (2.19, 2.40, -0.90); O (1.08, 2.67, 0.30); P (-0.23, 3.62, 0.37); O (-3.16, 2.79, 0.95); P (-4.16, 3.72, 0.39); O (-5.31, 2.91, -0.38); P (-5.49, 1.28, -0.67); O (-2.82, -4.05, -0.08); P (-1.72, -3.32, 0.54); O (-0.92, -4.34, 1.52); P (0.38, -3.86, 2.48); O (3.00, -2.80, 1.66); P (4.43, -2.19, 1.02); O (3.94, -0.76, 0.45); P (2.77, 0.27, 1.01); O (-4.04, 0.93, -1.30); P (-2.82, 0.03, -0.60); O (-0.23, -0.59, -1.52); P (1.35, -0.40, -1.45); O (1.49, -0.32, 0.22); P (1.66, -3.32, 0.99); O (1.58, -3.30, -0.47); P (-1.43, 0.46, -2.03); O (-0.63, 4.03, -0.97)